**Calculated bonds broken and formed (gas phase, 298.15 K, bond dissociation enthalpies in kcal/mol, ±0.5 kcal/mol)**

CCC(C)(C)CC(=O)O + F → CF + CC(C)(C)CC(=O)O: ΔH 12.9 kcal/mol
  broken: C-C in CCC(C)(C)CC(=O)O 89.7, F-H in F 136.3
  formed: C-F in CF 110.3, C-H in CC(C)(C)CC(=O)O 102.8

CCC(C)(C)CC(C)=O + Cl → CCC(C)(CCl)CC(C)=O + [H][H]: ΔH 14.5 kcal/mol
  broken: C-H in CCC(C)(C)CC(C)=O 102.0, Cl-H in Cl 103.0
  formed: C-Cl in CCC(C)(CCl)CC(C)=O 86.4, H-H in [H][H] 104.1

CCC(C)(C)COC + Cl → COCC(C)(C)Cl + CC: ΔH 2.5 kcal/mol
  broken: C-C in CCC(C)(C)COC 86.6, Cl-H in Cl 103.0
  formed: C-Cl in COCC(C)(C)Cl 86.1, C-H in CC 101.0

CCC(C)(C)Cl + Cl → CCC(C)(Cl)Cl + C: ΔH 5.7 kcal/mol
  broken: C-C in CCC(C)(C)Cl 87.5, Cl-H in Cl 103.0
  formed: C-Cl in CCC(C)(Cl)Cl 80.1, C-H in C 104.7

CCC(C)(C)F + F → CC(C)(F)F + CC: ΔH 2.0 kcal/mol
  broken: C-C in CCC(C)(C)F 89.2, F-H in F 136.3
  formed: C-F in CC(C)(F)F 122.5, C-H in CC 101.0